Computed bonds broken and formed (isolated molecules, 298.15 K, bond dissociation enthalpies in kcal/mol, machine-learned potential, ±0.6 kcal/mol):

CS(=O)(=O)COCOCCCO + hydrogen fluoride, F → CS(=O)(=O)COCOCF + ethanol, CCO
Broken: C-C in CS(=O)(=O)COCOCCCO 88.8, F-H in hydrogen fluoride, F 136.3
Formed: C-F in CS(=O)(=O)COCOCF 115.7, C-H in ethanol, CCO 101.9
ΔH = 225.1 - 217.6 = 7.5 kcal/mol

CS(=O)(=O)COCOCF + chlorine, ClCl → CS(=O)(=O)C(Cl)OCOCF + hydrogen chloride, Cl
Broken: C-H in CS(=O)(=O)COCOCF 96.5, Cl-Cl in chlorine, ClCl 57.8
Formed: C-Cl in CS(=O)(=O)C(Cl)OCOCF 78.6, H-Cl in hydrogen chloride, Cl 103.0
ΔH = 154.3 - 181.6 = -27.3 kcal/mol